Conformers of NS(=O)(=O)C1(NC(=O)n2ccnc2C(=O)Oc2nnno2)CC1, computed (isolated molecules, atoms numbered as in the SMILES, hydrogens last, ±0.1 kcal/mol)

conformer: shape, ΔE (kcal/mol)
1: H24-N1-S2-O3 2°; N1-S2-C5-N6 -80°; S2-C5-N6-C7 -84°; C5-N6-C7-O8 -34°; N6-C7-N9-C10 158°; hydrogen bond N1-H···N18 2.09 Å; hydrogen bond N6-H···O15 1.89 Å, 0.00
2: H24-N1-S2-O3 -170°; N1-S2-C5-N6 88°; S2-C5-N6-C7 -68°; C5-N6-C7-O8 -4°; N6-C7-N9-C10 180°; hydrogen bond N1-H···O8 2.09 Å; hydrogen bond N6-H···O15 1.74 Å, 1.05
3: H24-N1-S2-O3 3°; N1-S2-C5-N6 -58°; S2-C5-N6-C7 -77°; C5-N6-C7-O8 -33°; N6-C7-N9-C10 -178°; hydrogen bond N1-H···N18 2.26 Å; hydrogen bond N6-H···O15 1.83 Å, 1.42
4: H24-N1-S2-O3 -121°; N1-S2-C5-N6 -63°; S2-C5-N6-C7 -89°; C5-N6-C7-O8 -8°; N6-C7-N9-C10 179°; hydrogen bond N6-H···O15 1.74 Å, 2.12
5: H24-N1-S2-O3 -90°; N1-S2-C5-N6 99°; S2-C5-N6-C7 -64°; C5-N6-C7-O8 -7°; N6-C7-N9-C10 173°; hydrogen bond N1-H···O8 2.20 Å; hydrogen bond N6-H···O15 1.74 Å, 2.22